Computed enthalpies of isomers (gas phase, 298.15 K, ±1 kJ/mol):

C9H10O4:

isomer,ΔH relative to the lowest isomer listed (kJ/mol)
C=C/C=C(\CC(=O)O)C(=O)C(C)=O,0
C=C/C=C(/CC(=O)O)C(=O)C(C)=O,4

C7H10F2O2:

isomer,ΔH relative to the lowest isomer listed (kJ/mol)
O=C(/C=C/CCO)CC(F)F,0
O=C(/C=C\CCO)CC(F)F,7

C16H19N4P:

isomer,ΔH relative to the lowest isomer listed (kJ/mol)
C#Cc1ccc2nccnc2c1N[C@H]1CCN[C@@H]1P(C)C,0
C#Cc1ccc2nccnc2c1N[C@H]1CCN[C@H]1P(C)C,6

C5H9ClO3:

isomer,ΔH relative to the lowest isomer listed (kJ/mol)
O=C(O)C[C@H](O)CCCl,0
CC(=O)CC(O)(O)CCl,36
CC(=O)OC[C@H](O)CCl,39
COC(=O)[C@H](O)CCCl,52

C8H17BrOS:

isomer,ΔH relative to the lowest isomer listed (kJ/mol)
C[S@](=O)[C@H](Br)CCC(C)(C)C,0
C[S@](=O)[C@@H](Br)CCC(C)(C)C,2

C9H15ClFNO2:

isomer,ΔH relative to the lowest isomer listed (kJ/mol)
F[C@H]1C[C@H](O[C@@H]2COC[C@H]2Cl)CCN1,0
F[C@H]1C[C@H](O[C@@H]2COC[C@@H]2Cl)CCN1,6
F[C@H]1C[C@H](O[C@H]2COC[C@H]2Cl)CCN1,10
F[C@H]1C[C@@H](O[C@H]2COC[C@H]2Cl)CCN1,12

C8H10ClNO:

isomer,ΔH relative to the lowest isomer listed (kJ/mol)
CC(=O)N[C@@H]1C=C[C@H](Cl)C=C1,0
CC(=O)N[C@@H]1C=C[C@@H](Cl)C=C1,1

C6H7F:

isomer,ΔH relative to the lowest isomer listed (kJ/mol)
FCC1C=CC=C1,0
C#CC/C=C/CF,137
C=CCC#CCF,145
CC#C[C@H]1C[C@@H]1F,152
C=CCCC#CF,208
FC#CCC1CC1,234